Isomers, calculated (gas phase, 298.15 K, from a machine-learned potential, ±0.2 kcal/mol)

**C15H22O2**

| isomer | ΔH relative to the lowest isomer listed (kcal/mol) |
| --- | --- |
| COc1ccc([C@@H]2CC[C@@H](CCO)CC2)cc1 | 0.0 |
| COc1ccc([C@@H]2CC[C@H](CCO)CC2)cc1 | 1.9 |

**C10H16O**

| isomer | ΔH relative to the lowest isomer listed (kcal/mol) |
| --- | --- |
| C1C[C@H]2CC[C@@]23CCO[C@H]3C1 | 11.0 |
| C1C[C@H]2CC[C@]23CCO[C@H]3C1 | 6.7 |
| C1C[C@H]2CC[C@@]23CCO[C@@H]3C1 | 44.0 |
| C1C[C@H]2CC[C@]23CCO[C@@H]3C1 | 0.0 |

**C9H16ClN**

| isomer | ΔH relative to the lowest isomer listed (kcal/mol) |
| --- | --- |
| Cl[C@H]1CC[C@H]2CCN[C@@H]2CC1 | 1.7 |
| Cl[C@H]1CC[C@@H]2CCN[C@@H]2CC1 | 0.0 |
| Cl[C@H]1CC[C@H]2CCN[C@H]2CC1 | 0.6 |
| Cl[C@H]1CC[C@@H]2CCN[C@H]2CC1 | 2.4 |

**C10H18O3**

| isomer | ΔH relative to the lowest isomer listed (kcal/mol) |
| --- | --- |
| CO[C@H]1CCCC[C@H]2O[C@@H]2[C@H]1CO | 4.9 |
| CO[C@H]1CCCC[C@H]2O[C@H]2[C@@H]1CO | 0.0 |
| CO[C@H]1CCCC[C@H]2O[C@@H]2[C@@H]1CO | 5.2 |
| CO[C@H]1CCCC[C@@H]2O[C@H]2[C@@H]1CO | 5.7 |